Reaction enthalpies from bond strengths (calculated, isolated molecules, 298.15 K, bond dissociation enthalpies in kJ/mol, ±2 kJ/mol):

O=C(O)C1CC(=O)N(F)C1 + hydrogen, [H][H] -> O=CC1CC(=O)N(F)C1 + water, O
Broken: C-O in O=C(O)C1CC(=O)N(F)C1 461.2, H-H in hydrogen, [H][H] 435.4
Formed: C-H in O=CC1CC(=O)N(F)C1 377.2, O-H in water, O 496.4
ΔH = 896.6 - 873.6 = 23.0 kJ/mol